**Calculated bonds broken and formed (isolated molecules, 298.15 K, bond dissociation enthalpies in kJ/mol, machine-learned potential, ±3 kJ/mol)**

CC(CCc1ccccc1)N[N+](=O)[O-] + Cl -> Clc1ccccc1 + CCC(C)N[N+](=O)[O-]; broken C-C in CC(CCc1ccccc1)N[N+](=O)[O-] 431.9, Cl-H in Cl 431.1; formed C-Cl in Clc1ccccc1 405.4, C-H in CCC(C)N[N+](=O)[O-] 423.7; ΔH 863.0 - 829.1 = 33.9 kJ/mol